**Conformers, calculated (isolated molecules, atoms numbered as in the SMILES, hydrogens last, ±0.1 kcal/mol)**

CN[C@H]1C[C@](Cl)(B(O)O)CC[C@H]2[C@@H]1SCC[C@@H]2[N+](=O)[O-]

conformer	shape	relative energy (kcal/mol)
1	C1-N2-C3-C4 63°; C4-C5-B7-O8 148°; C5-B7-O8-H28 -9°; C5-B7-O9-H29 -179°; C16-C17-N18-O19 -65°; C11 on C12 equatorial; C3 on C13 axial; N18 on C17 equatorial	0.00
2	C1-N2-C3-C4 62°; C4-C5-B7-O8 -72°; C5-B7-O8-H28 179°; C5-B7-O9-H29 4°; C16-C17-N18-O19 -62°; C11 on C12 equatorial; C3 on C13 axial; N18 on C17 equatorial	0.79
3	C1-N2-C3-C4 62°; C4-C5-B7-O8 -159°; C5-B7-O8-H28 -177°; C5-B7-O9-H29 1°; C16-C17-N18-O19 -66°; C11 on C12 equatorial; C3 on C13 axial; N18 on C17 equatorial	1.73
4	C1-N2-C3-C4 -62°; C4-C5-B7-O8 28°; C5-B7-O8-H28 177°; C5-B7-O9-H29 -176°; C16-C17-N18-O19 116°; C11 on C12 equatorial; C3 on C13 axial; N18 on C17 equatorial	4.78
5	C1-N2-C3-C4 177°; C4-C5-B7-O8 -155°; C5-B7-O8-H28 -176°; C5-B7-O9-H29 176°; C16-C17-N18-O19 0°; C11 on C12 axial; C3 on C13 equatorial; N18 on C17 axial	5.26

CN[C@H]1C[C@](Cl)(B(O)O)CC[C@@H]2[C@@H]1SCC[C@@H]2[N+](=O)[O-]

conformer	shape	relative energy (kcal/mol)
1	C1-N2-C3-C4 -69°; C4-C5-B7-O8 -5°; C5-B7-O8-H28 -3°; C5-B7-O9-H29 179°; C16-C17-N18-O19 126°; C11 on C12 equatorial; C3 on C13 equatorial; N18 on C17 axial; hydrogen bond O8-H···N2 2.19 Å	0.00
2	C1-N2-C3-C4 68°; C4-C5-B7-O8 101°; C5-B7-O8-H28 5°; C5-B7-O9-H29 177°; C16-C17-N18-O19 93°; C11 on C12 equatorial; C3 on C13 equatorial; N18 on C17 axial	0.94
3	C1-N2-C3-C4 -66°; C4-C5-B7-O8 -150°; C5-B7-O8-H28 -176°; C5-B7-O9-H29 178°; C16-C17-N18-O19 123°; C11 on C12 equatorial; C3 on C13 equatorial; N18 on C17 axial	5.26
4	C1-N2-C3-C4 68°; C4-C5-B7-O8 159°; C5-B7-O8-H28 -11°; C5-B7-O9-H29 7°; C16-C17-N18-O19 82°; C11 on C12 equatorial; C3 on C13 equatorial; N18 on C17 axial	8.57

CN[C@H]1C[C@@](Cl)(B(O)O)CC[C@H]2[C@H]1SCC[C@@H]2[N+](=O)[O-]

conformer	shape	relative energy (kcal/mol)
1	C1-N2-C3-C4 172°; C4-C5-B7-O8 -113°; C5-B7-O8-H28 -1°; C5-B7-O9-H29 -179°; C16-C17-N18-O19 -72°; C11 on C12 equatorial; C3 on C13 equatorial; N18 on C17 equatorial	0.00
2	C1-N2-C3-C4 82°; C4-C5-B7-O8 -112°; C5-B7-O8-H28 -2°; C5-B7-O9-H29 -179°; C16-C17-N18-O19 107°; C11 on C12 equatorial; C3 on C13 equatorial; N18 on C17 equatorial	0.47
3	C1-N2-C3-C4 80°; C4-C5-B7-O8 157°; C5-B7-O8-H28 0°; C5-B7-O9-H29 -177°; C16-C17-N18-O19 -75°; C11 on C12 equatorial; C3 on C13 equatorial; N18 on C17 equatorial	2.90
4	C1-N2-C3-C4 172°; C4-C5-B7-O8 65°; C5-B7-O8-H28 1°; C5-B7-O9-H29 -1°; C16-C17-N18-O19 -72°; C11 on C12 equatorial; C3 on C13 equatorial; N18 on C17 equatorial	3.44
5	C1-N2-C3-C4 166°; C4-C5-B7-O8 -22°; C5-B7-O8-H28 -179°; C5-B7-O9-H29 -176°; C16-C17-N18-O19 111°; C11 on C12 equatorial; C3 on C13 equatorial; N18 on C17 equatorial	7.43

CN[C@H]1C[C@](Cl)(NO)S[C@]1(C#N)[C@@H](O)c1cccnc1NN

conformer	shape	relative energy (kcal/mol)
1	C1-N2-C3-C4 66°; C4-C5-N7-O8 62°; C5-N7-O8-H31 -129°; S9-C10-C13-O14 76°; C10-C13-O14-H33 54°	0.00
2	C1-N2-C3-C4 71°; C4-C5-N7-O8 71°; C5-N7-O8-H31 -127°; S9-C10-C13-O14 167°; C10-C13-O14-H33 -64°; hydrogen bond N21-H···O14 2.00 Å	1.63
3	C1-N2-C3-C4 -24°; C4-C5-N7-O8 -177°; C5-N7-O8-H31 118°; S9-C10-C13-O14 -70°; C10-C13-O14-H33 102°	2.42
4	C1-N2-C3-C4 170°; C4-C5-N7-O8 -43°; C5-N7-O8-H31 -122°; S9-C10-C13-O14 -61°; C10-C13-O14-H33 62°; hydrogen bond N21-H···O14 2.10 Å	2.90
5	C1-N2-C3-C4 74°; C4-C5-N7-O8 -166°; C5-N7-O8-H31 -109°; S9-C10-C13-O14 -52°; C10-C13-O14-H33 41°; hydrogen bond N21-H···O14 2.20 Å	4.60